Geometry, calculated (isolated molecules, Å, at the energy minimum)

25
C8H16O
H -1.5057 1.5295 -0.1199
C -0.4506 1.4565 0.1198
H -0.6494 0.1337 2.4991
C 0.0987 2.6466 0.8500
H -1.3965 -2.8709 -1.9792
H -0.0418 3.0922 -1.3299
O -0.0502 -2.1553 -0.5780
C -0.3434 -0.7949 -0.8081
H -0.6272 -1.5102 1.8362
H 1.7173 0.4659 1.6544
C 1.4563 -0.1034 0.7630
C -0.0275 0.0313 0.4339
C 0.4228 2.4399 -0.6066
C -0.3382 -2.9409 -1.7083
H -0.1006 -3.9713 -1.4602
H -0.5865 3.4375 1.1130
H 0.8959 2.4846 1.5590
H 1.4326 2.1452 -0.8474
H 0.2453 -0.4227 -1.6577
H 2.0853 0.2339 -0.0609
C -0.8574 -0.4696 1.6150
H 0.2618 -2.6304 -2.5699
H -1.4064 -0.6841 -1.0646
H 1.6896 -1.1493 0.9503
H -1.9242 -0.3936 1.3970
SMILES: COCC(C)(C)C1CC1

18
C5H11BrS
C 0.7927 -0.4721 -1.0959
H 0.2071 -0.6778 -1.9905
H 1.7256 0.0086 -1.3882
H 0.8496 -0.3093 1.6989
C 0.7041 0.6321 1.1792
H -0.8737 2.4206 -0.1870
H -0.8958 -2.5195 -0.1192
H 0.1525 1.3232 1.8074
H -0.6294 -1.9915 1.5633
H 1.0434 -1.4177 -0.6165
H 0.6728 2.2931 -1.0352
H -0.7981 1.6318 -1.7688
S -1.6456 -0.2402 0.2174
C -1.2976 -1.9388 0.7069
C -0.2673 1.7825 -0.8305
H -2.2584 -2.3592 0.9951
C 0.0132 0.4414 -0.1628
Br 2.5047 1.3927 1.0265
SMILES: CSC(C)(C)CBr

23
C7H14OS
C -1.1970 1.5085 1.4976
S -1.6489 0.0988 0.4719
O 0.6056 -0.4531 -2.7043
H 1.1215 2.4301 -1.7978
H -0.9469 1.2054 2.5110
C 1.0020 -0.0497 -0.3952
H 0.7421 -0.2883 2.3038
H -0.0304 1.9525 -3.0708
H 1.2801 0.8308 0.1865
H -2.0760 2.1485 1.5323
H 1.8829 -0.6910 -0.4747
H 1.3255 -1.8211 1.6604
C 0.6111 0.3588 -1.8041
C 0.2604 1.8034 -2.0359
H -0.3123 -1.7098 2.3250
H -0.3744 2.0769 1.0669
H -1.1572 -2.7002 0.2283
H -0.5551 2.0906 -1.3724
C 0.4469 -1.1798 1.7517
H 0.4451 -2.7242 -0.5295
H -0.8930 -1.9235 -1.3433
C -0.4516 -2.1249 -0.3702
C -0.0803 -0.8390 0.3627
SMILES: CSC(C)(C)CC(C)=O

27
C8H18S
H 1.9219 0.3765 2.6586
H 1.0970 2.4372 1.5605
H 1.8053 1.9615 0.0113
C 0.9128 1.8917 0.6350
H -1.5020 -1.7814 1.3761
H -0.4312 -1.7326 2.8003
C -0.0945 0.9491 -2.4340
H -1.8945 -1.7110 -1.1655
H 0.0866 2.3741 0.1150
H 0.6059 0.3673 -3.0371
C -0.6769 0.0820 -1.3211
H -0.7057 -1.7528 -2.4691
C 0.6094 0.4269 0.9365
C -1.4068 -1.1093 -1.9329
C -1.2556 -1.2421 2.2881
H -2.1244 -1.2520 2.9425
H 2.6799 -0.1289 1.1387
H 1.5801 -1.2190 1.9760
H -1.4068 0.6699 -0.7585
S -0.9057 0.4937 1.9648
H -2.1688 -0.7834 -2.6412
H 1.3661 -0.4425 -0.8578
H 0.4396 1.8143 -2.0465
H 0.1856 -1.4269 -0.0361
C 0.4010 -0.3993 -0.3396
H -0.8825 1.3096 -3.0959
C 1.7640 -0.1729 1.7320
SMILES: CSC(C)(C)CC(C)C